Proton affinities, computed (gas phase, 298.15 K, ±3 kJ/mol)

N=C(Cc1ccco1)c1ccc([N+](=O)[O-])cc1:

ion formed: atom, proton affinity (kJ/mol)
- [NH2+]=C(Cc1ccco1)c1ccc([N+](=O)[O-])cc1: N, 930

NC(=O)c1cccc(S(=O)(=O)NCCl)c1:

- NC(=[OH+])c1cccc(S(=O)(=O)NCCl)c1: O, 880
- NC(=O)c1cccc(S(=O)(=[OH+])NCCl)c1: O, 801